Reaction thermochemistry (calculated, gas phase, 298.15 K, ±0.6 kcal/mol):

| reaction | reaction enthalpy (kcal/mol) | ΔG (kcal/mol) |
| --- | --- | --- |
| COCNS(=O)(=O)CCO ⇌ C=CS(=O)(=O)NCOC + water (O) | 13.5 | 1.9 |
| COCNS(=O)(=O)CCO + methane (C) ⇌ CCS(=O)(=O)NCOC + methanol (CO) | 6.0 | 3.7 |
| COCNS(=O)(=O)CCO + chlorine (ClCl) ⇌ COC(Cl)NS(=O)(=O)CCO + hydrogen chloride (Cl) | -31.1 | -30.0 |
| COCNS(=O)(=O)CCO + chlorine (ClCl) ⇌ COCNS(=O)(=O)CC(O)Cl + hydrogen chloride (Cl) | -31.1 | -30.4 |
| COCNS(=O)(=O)CCO ⇌ COCNS(=O)(=O)CC=O + hydrogen ([H][H]) | 21.1 | 12.5 |
| COCNS(=O)(=O)CCO + methane (C) ⇌ ethanol (CCO) + COCNS(C)(=O)=O | 4.2 | 1.7 |
| COCNS(=O)(=O)CCl + water (O) ⇌ COCNS(=O)(=O)CO + hydrogen chloride (Cl) | 1.9 | 2.6 |
| COCNS(=O)(=O)CCl + chlorine (ClCl) ⇌ O=S(=O)(CCl)NCOCCl + hydrogen chloride (Cl) | -30.4 | -29.6 |
| COCNS(=O)(=O)CCl + chlorine (ClCl) ⇌ COCNS(=O)(=O)C(Cl)Cl + hydrogen chloride (Cl) | -22.4 | -22.2 |
| COCNS(=O)(=O)CN + chlorine (ClCl) ⇌ NCS(=O)(=O)NCOCCl + hydrogen chloride (Cl) | -31.0 | -29.9 |
| COCNS(=O)(=O)CN + chlorine (ClCl) ⇌ COCNS(=O)(=O)C(N)Cl + hydrogen chloride (Cl) | -27.9 | -26.8 |
| COCNS(=O)(=O)CN(C)C + chlorine (ClCl) ⇌ COCNS(=O)(=O)CN(C)CCl + hydrogen chloride (Cl) | -34.2 | -33.6 |
| COCNS(=O)(=O)CN(C)C + chlorine (ClCl) ⇌ COC(Cl)NS(=O)(=O)CN(C)C + hydrogen chloride (Cl) | -29.5 | -29.1 |
| COCNS(=O)(=O)COC + chlorine (ClCl) ⇌ COCNS(=O)(=O)C(Cl)OC + hydrogen chloride (Cl) | -27.3 | -26.6 |
| COCNS(=O)(=O)COC + chlorine (ClCl) ⇌ COCS(=O)(=O)NCOCCl + hydrogen chloride (Cl) | -31.7 | -30.9 |
| COCNS(=O)(=O)COC(C)=O + chlorine (ClCl) ⇌ COC(Cl)NS(=O)(=O)COC(C)=O + hydrogen chloride (Cl) | -31.2 | -30.3 |
| COCNS(=O)(=O)COC(C)=O + methane (C) ⇌ ethane (CC) + COCNS(=O)(=O)COC=O | 11.1 | 10.7 |
| COCNS(=O)(=O)COC(C)=O + chlorine (ClCl) ⇌ COCNS(=O)(=O)C(Cl)OC(C)=O + hydrogen chloride (Cl) | -24.6 | -24.6 |
| COCNS(=O)(=O)COC(C)=O + water (O) ⇌ acetic acid (CC(=O)O) + COCNS(=O)(=O)CO | 0.6 | -1.2 |
| COCNS(=O)(=O)C[N+](=O)[O-] + chlorine (ClCl) ⇌ O=[N+]([O-])CS(=O)(=O)NCOCCl + hydrogen chloride (Cl) | -30.1 | -29.5 |
| COCNS(=O)(=O)C[N+](=O)[O-] + chlorine (ClCl) ⇌ COCNS(=O)(=O)C(Cl)[N+](=O)[O-] + hydrogen chloride (Cl) | -18.9 | -18.4 |
| COCNS(=O)(=O)C[N+](=O)[O-] + 3 hydrogen ([H][H]) ⇌ COCNS(=O)(=O)CN + 2 water (O) | -112.2 | -109.4 |
| COCS(=O)(=O)NCBr + hydrogen chloride (Cl) ⇌ COCS(=O)(=O)NCCl + hydrogen bromide (Br) | 1.8 | 1.7 |
| COCS(=O)(=O)NCBr + chlorine (ClCl) ⇌ COC(Cl)S(=O)(=O)NCBr + hydrogen chloride (Cl) | -27.6 | -27.1 |
| COCS(=O)(=O)NCBr + ammonia (N) ⇌ COCS(=O)(=O)NCN + hydrogen bromide (Br) | -0.4 | 0.7 |
| COCS(=O)(=O)NCBr + chlorine (ClCl) ⇌ O=S(=O)(COCCl)NCBr + hydrogen chloride (Cl) | -31.8 | -30.7 |